Bond dissociation enthalpy by substituent (calculated, gas phase, 298.15 K, ±2 kJ/mol)

substituent: molecule, product, bond dissociation enthalpy (kJ/mol)
- amino: CC(=S)OCN, [CH3] + NCO[C]=S, 371.7
- dimethylphosphino: CC(=S)OCP(C)C, [CH3] + CP(C)CO[C]=S, 374.1
- methoxy: COCOC(C)=S, COCO[C]=S + [CH3], 375.1
- trimethylsilyl: CC(=S)OC[Si](C)(C)C, [CH3] + C[Si](C)(C)CO[C]=S, 375.5
- cyclobutyl: CC(=S)OCC1CCC1, [CH3] + S=[C]OCC1CCC1, 376.1
- 4-fluorophenyl: CC(=S)OCc1ccc(F)cc1, [CH3] + Fc1ccc(CO[C]=S)cc1, 376.2
- isopropenyl: C=C(C)COC(C)=S, C=C(C)CO[C]=S + [CH3], 376.3
- dihydroxyboryl: CC(=S)OCB(O)O, [CH3] + OB(O)CO[C]=S, 377.0
- allyl: C=CCCOC(C)=S, C=CCCO[C]=S + [CH3], 377.2
- propynyl: CC#CCOC(C)=S, CC#CCO[C]=S + [CH3], 377.7
- 4-pyridyl: CC(=S)OCc1ccncc1, [CH3] + S=[C]OCc1ccncc1, 378.2
- 4-nitrophenyl: CC(=S)OCc1ccc([N+](=O)[O-])cc1, [CH3] + O=[N+]([O-])c1ccc(CO[C]=S)cc1, 379.0
- carbamoyl: CC(=S)OCC(N)=O, [CH3] + NC(=O)CO[C]=S, 379.7
- fluoromethyl: CC(=S)OCCF, [CH3] + FCCO[C]=S, 380.4
- cyanomethyl: CC(=S)OCCC#N, [CH3] + N#CCCO[C]=S, 382.4
- chloro: CC(=S)OCCl, [CH3] + S=[C]OCCl, 383.2
- trifluoromethoxy: CC(=S)OCOC(F)(F)F, [CH3] + FC(F)(F)OCO[C]=S, 383.8
- methylsulfinyl: CC(=S)OCS(C)=O, [CH3] + CS(=O)CO[C]=S, 383.9
- methoxycarbonyl: COC(=O)COC(C)=S, COC(=O)CO[C]=S + [CH3], 385.5
- nitro: CC(=S)OC[N+](=O)[O-], [CH3] + O=[N+]([O-])CO[C]=S, 392.2